**Vibrations of CC(=O)c1cc2c(cn1)[C@@H](C)C2, C10H11NO, calculated (isolated molecules, harmonic)**

Vibrational wavenumbers, cm⁻¹: 51, 68, 138, 147, 158, 194, 241, 306, 323, 376, 409, 433, 511, 527, 578, 612, 620, 717, 766, 809, 820, 889, 907, 930, 950, 978, 1019, 1046, 1065, 1075, 1105, 1141, 1184, 1206, 1220, 1242, 1278, 1283, 1310, 1355, 1388, 1414, 1422, 1465, 1469, 1474, 1494, 1502, 1505, 1624, 1637, 1752, 3034, 3059, 3067, 3068, 3113, 3116, 3126, 3132, 3170, 3177, 3218
Zero-point energy: 117.8 kcal/mol
Entropy at 298.15 K (vibrations below 60 cm^-1 counted as 60): 430.9 J/(mol K)
Rotational constants (GHz): 2.587, 0.536, 0.462